## Computed enthalpies of isomers of C5H9NO3 (gas phase, 298.15 K, from a machine-learned potential, ±0.8 kJ/mol)

isomer,enthalpy above the lowest of these (kJ/mol)
NC(=O)C/C(O)=C\CO,4.2
NC(=O)C/C(O)=C/CO,0.0